Isomers of C6H6N6O (computed, gas phase, 298.15 K, machine-learned potential, ±2 kJ/mol):

| isomer | relative enthalpy (kJ/mol) |
| --- | --- |
| c1nncc(OCc2ncn[nH]2)n1 | 0 |
| N#CCC(=O)c1nnncc1NN | 134 |